**Bond dissociation enthalpy by substituent (computed, isolated molecules, 298.15 K, from a machine-learned potential, ±2 kJ/mol)**

substituent	molecule	product	bond dissociation enthalpy (kJ/mol)
fluoro	CCc1ccc2nc(F)[nH]c2c1	CCc1[c]cc2nc(F)[nH]c2c1 + [H]	472.8
phenyl	CCc1ccc2nc(-c3ccccc3)[nH]c2c1	CCc1[c]cc2nc(-c3ccccc3)[nH]c2c1 + [H]	472.2
tert-butyl	CCc1ccc2nc(C(C)(C)C)[nH]c2c1	CCc1[c]cc2nc(C(C)(C)C)[nH]c2c1 + [H]	471.9
cyano	CCc1ccc2nc(C#N)[nH]c2c1	CCc1[c]cc2nc(C#N)[nH]c2c1 + [H]	473.5
hydroxy	CCc1ccc2nc(O)[nH]c2c1	CCc1[c]cc2nc(O)[nH]c2c1 + [H]	472.4
ethynyl	C#Cc1nc2ccc(CC)cc2[nH]1	C#Cc1nc2c[c]c(CC)cc2[nH]1 + [H]	472.5
H	CCc1ccc2nc[nH]c2c1	CCc1[c]cc2nc[nH]c2c1 + [H]	472.1
hydroxymethyl	CCc1ccc2nc(CO)[nH]c2c1	CCc1[c]cc2nc(CO)[nH]c2c1 + [H]	472.3
carbamoyl	CCc1ccc2nc(C(N)=O)[nH]c2c1	CCc1[c]cc2nc(C(N)=O)[nH]c2c1 + [H]	472.5
cyclopropyl	CCc1ccc2nc(C3CC3)[nH]c2c1	CCc1[c]cc2nc(C3CC3)[nH]c2c1 + [H]	472.1
methylsulfonyl	CCc1ccc2nc(S(C)(=O)=O)[nH]c2c1	CCc1[c]cc2nc(S(C)(=O)=O)[nH]c2c1 + [H]	473.2
methyl	CCc1ccc2nc(C)[nH]c2c1	CCc1[c]cc2nc(C)[nH]c2c1 + [H]	472.3
acetyl	CCc1ccc2nc(C(C)=O)[nH]c2c1	CCc1[c]cc2nc(C(C)=O)[nH]c2c1 + [H]	472.6
formyl	CCc1ccc2nc(C=O)[nH]c2c1	CCc1[c]cc2nc(C=O)[nH]c2c1 + [H]	472.9
trifluoromethyl	CCc1ccc2nc(C(F)(F)F)[nH]c2c1	CCc1[c]cc2nc(C(F)(F)F)[nH]c2c1 + [H]	473.0
carboxy	CCc1ccc2nc(C(=O)O)[nH]c2c1	CCc1[c]cc2nc(C(=O)O)[nH]c2c1 + [H]	473.3
amino	CCc1ccc2nc(N)[nH]c2c1	CCc1[c]cc2nc(N)[nH]c2c1 + [H]	472.0
mercapto	CCc1ccc2nc(S)[nH]c2c1	CCc1[c]cc2nc(S)[nH]c2c1 + [H]	472.4
methoxy	CCc1ccc2nc(OC)[nH]c2c1	CCc1[c]cc2nc(OC)[nH]c2c1 + [H]	472.2
methoxycarbonyl	CCc1ccc2nc(C(=O)OC)[nH]c2c1	CCc1[c]cc2nc(C(=O)OC)[nH]c2c1 + [H]	472.5

substituent	molecule	product	bond dissociation enthalpy (kJ/mol)
vinyl	C=CCC(C)C(=O)N=[N+]=[N-]	C=CC[C](C)C(=O)N=[N+]=[N-] + [H]	372.6
phenyl	CC(Cc1ccccc1)C(=O)N=[N+]=[N-]	C[C](Cc1ccccc1)C(=O)N=[N+]=[N-] + [H]	372.2
isopropyl	CC(C)CC(C)C(=O)N=[N+]=[N-]	C[C](CC(C)C)C(=O)N=[N+]=[N-] + [H]	369.7
acetoxy	CC(=O)OCC(C)C(=O)N=[N+]=[N-]	C[C](COC(C)=O)C(=O)N=[N+]=[N-] + [H]	380.1
ethynyl	C#CCC(C)C(=O)N=[N+]=[N-]	C#CC[C](C)C(=O)N=[N+]=[N-] + [H]	378.0
tert-butyl	CC(CC(C)(C)C)C(=O)N=[N+]=[N-]	C[C](CC(C)(C)C)C(=O)N=[N+]=[N-] + [H]	368.9
H	CC(C)C(=O)N=[N+]=[N-]	C[C](C)C(=O)N=[N+]=[N-] + [H]	370.8
bromo	CC(CBr)C(=O)N=[N+]=[N-]	C[C](CBr)C(=O)N=[N+]=[N-] + [H]	369.2

substituent	molecule	product	bond dissociation enthalpy (kJ/mol)
isopropyl	CC(C)C(N)(O)CC=O	CC(C)[C](N)CC=O + [OH]	398.9
4-aminophenyl	Nc1ccc(C(N)(O)CC=O)cc1	N[C](CC=O)c1ccc(N)cc1 + [OH]	360.4
trifluoromethoxy	NC(O)(CC=O)OC(F)(F)F	N[C](CC=O)OC(F)(F)F + [OH]	414.5
H	NC(O)CC=O	N[CH]CC=O + [OH]	396.7
mercapto	NC(O)(S)CC=O	N[C](S)CC=O + [OH]	375.2
propargyl	C#CCC(N)(O)CC=O	C#CC[C](N)CC=O + [OH]	397.3
cyano	N#CC(N)(O)CC=O	N#C[C](N)CC=O + [OH]	343.6